Reaction thermochemistry, computed (isolated molecules, 298.15 K, from a machine-learned potential, ±3 kJ/mol):

| reaction | ΔH (kJ/mol) | Gibbs energy of reaction (kJ/mol) |
| --- | --- | --- |
| Cc1cc(N(C)C)no1 + FC(F)F ⇌ CN(C)c1cc(C(F)(F)F)on1 + C | 9 | 17 |
| CN(C)c1noc(C(F)(F)F)c1Cl + Cl ⇌ CN(C)c1cc(C(F)(F)F)on1 + ClCl | 90 | 86 |
| CN(C)c1noc(C(F)(F)F)c1[N+](=O)[O-] + O ⇌ CN(C)c1cc(C(F)(F)F)on1 + O[N+](=O)[O-] | 70 | 61 |
| CN(CCl)c1cc(C(F)(F)F)on1 + Cl ⇌ CN(C)c1cc(C(F)(F)F)on1 + ClCl | 133 | 129 |
| Cc1cc(N(C)C)on1 + NC=O ⇌ CN(C)c1cc(C(N)=O)no1 + C | -32 | -22 |
| CN(C)c1onc(C(N)=O)c1Cl + Cl ⇌ CN(C)c1cc(C(N)=O)no1 + ClCl | 86 | 82 |
| CN(C)c1cc(C(=O)O)no1 + N ⇌ CN(C)c1cc(C(N)=O)no1 + O | -20 | -22 |
| CN(CCl)c1cc(C(N)=O)no1 + Cl ⇌ CN(C)c1cc(C(N)=O)no1 + ClCl | 131 | 126 |
| CN(CCl)c1cc(CN)no1 + Cl ⇌ CN(C)c1cc(CN)no1 + ClCl | 133 | 129 |
| CN + Cc1cc(N(C)C)on1 ⇌ CN(C)c1cc(CN)no1 + C | -14 | -6 |
| CN(C)c1cc(C(N)Cl)no1 + Cl ⇌ CN(C)c1cc(CN)no1 + ClCl | 138 | 134 |
| CN(C)c1onc(CN)c1Cl + Cl ⇌ CN(C)c1cc(CN)no1 + ClCl | 101 | 99 |
| CN(C)c1cc(Cc2ccc([N+](=O)[O-])cc2)no1 + O ⇌ CN(C)c1cc(Cc2ccccc2)no1 + O[N+](=O)[O-] | 130 | 123 |
| CN(C)c1cc(C(Cl)c2ccccc2)no1 + Cl ⇌ CN(C)c1cc(Cc2ccccc2)no1 + ClCl | 112 | 110 |
| CN(C)c1cc(Cc2cccc(Cl)c2)no1 + Cl ⇌ CN(C)c1cc(Cc2ccccc2)no1 + ClCl | 124 | 121 |
| CN(C)c1cc(Cc2ccccc2[N+](=O)[O-])no1 + O ⇌ CN(C)c1cc(Cc2ccccc2)no1 + O[N+](=O)[O-] | 120 | 112 |